Bonds broken and formed, calculated (gas phase, 298.15 K, bond dissociation enthalpies in kJ/mol, machine-learned potential, ±2 kJ/mol)

CC(=O)OC=CCO + F → CC(=O)OC=CC(O)F + [H][H]; broken C-H in CC(=O)OC=CCO 326, F-H in F 570; formed C-F in CC(=O)OC=CC(O)F 416, H-H in [H][H] 435; ΔH 896 - 851 = 45 kJ/mol